Distorted molecules: computed positions (Å) and forces (kJ/mol/Å, ±0.9); atoms in the order of the SMILES, hydrogens last

CC(=O)OC[C@@H](CC=O)c1ccc([N+](=O)[O-])cc1:

Energy above the relaxed shape: 778.8 kJ/mol

atom	x (Å)	y (Å)	z (Å)	Fx (kJ/mol/Å)	Fy (kJ/mol/Å)	Fz (kJ/mol/Å)
C1	3.649	0.409	2.779	-246.1	-141.9	787.6
C2	2.680	-0.307	2.032	-102.0	29.6	-593.3
O3	2.171	-1.389	1.985	25.6	88.0	126.8
O4	2.571	0.588	0.754	-208.1	-160.2	106.8
C5	1.389	0.104	-0.216	-205.2	-1001.8	1712.0
C6	-0.062	0.391	0.490	394.4	-55.4	-298.4
C7	-0.075	1.943	0.628	-45.1	-64.9	-129.9
C8	0.312	2.540	1.909	391.3	-468.3	508.7
O9	0.843	1.795	2.905	-292.1	353.7	-443.6
C10	-0.916	-0.368	-0.600	321.2	861.0	318.0
C11	-1.532	-1.412	-0.234	-27.7	-925.5	317.5
C12	-2.209	-2.113	-1.195	-354.0	-49.8	-192.6
C13	-2.624	-1.355	-2.388	26.8	-673.0	315.9
N14	-3.473	-2.106	-3.366	239.0	180.3	507.7
O15	-3.925	-3.128	-3.084	-104.5	-615.1	243.3
O16	-3.841	-1.512	-4.251	-178.7	541.9	-766.2
C17	-2.075	-0.199	-2.598	-122.8	378.2	-489.6
C18	-1.260	0.334	-1.683	231.3	537.1	-251.0
H19	4.139	-0.267	3.567	-60.8	62.8	-119.6
H20	3.069	1.156	3.497	107.4	-112.8	-171.6
H21	4.356	0.859	2.274	293.9	225.5	-274.6
H22	1.647	-1.060	-0.099	-101.6	238.6	-122.3
H23	1.653	0.539	-0.905	370.3	741.6	-1278.8
H24	-0.076	-0.161	1.419	-6.0	18.3	20.2
H25	-1.121	2.122	0.497	-78.7	115.9	-43.9
H26	0.556	2.483	-0.177	-117.3	-83.8	103.5
H27	0.403	3.597	2.045	-41.1	69.6	-8.1
H28	-1.083	-2.090	0.672	-146.1	196.5	-175.8
H29	-2.694	-3.126	-1.044	86.7	134.1	-15.2
H30	-2.362	0.352	-3.565	53.8	-75.1	155.4
H31	-0.812	1.487	-2.030	-104.0	-345.0	151.1

C=C[C@@H](N/C=C\C(F)F)C(=O)OC:

Energy above the relaxed shape: 242.7 kJ/mol

atom	x (Å)	y (Å)	z (Å)	Fx (kJ/mol/Å)	Fy (kJ/mol/Å)	Fz (kJ/mol/Å)
C1	-0.472	1.305	1.912	-0.4	-1.6	-5.8
C2	-0.818	0.049	1.638	2.6	-2.6	15.6
C3	-0.620	-0.605	0.285	73.4	10.7	-29.6
N4	-0.164	0.267	-0.762	-5.2	9.4	-2.9
C5	-1.007	1.235	-1.249	0.7	-0.5	0.9
C6	-0.667	2.316	-1.969	-1.7	-2.0	1.5
C7	0.730	2.647	-2.346	3.6	-1.0	0.7
F8	1.580	2.494	-1.276	-2.1	-0.1	-0.5
F9	0.814	3.947	-2.729	-1.1	1.5	-0.8
C10	0.399	-1.718	0.449	627.6	-47.1	-173.7
O11	1.882	-1.640	-0.040	-843.1	-52.4	285.9
O12	-0.129	-2.754	1.108	127.2	127.6	-99.2
C13	0.795	-3.820	1.373	22.7	-37.4	15.5
H14	-0.632	1.715	2.897	-1.2	-1.0	-0.1
H15	-0.034	1.950	1.163	1.2	-1.0	0.6
H16	-1.258	-0.584	2.400	0.3	1.2	-1.3
H17	-1.562	-1.067	-0.018	2.8	-10.4	-1.0
H18	0.823	0.468	-0.741	6.7	-8.9	0.8
H19	-2.054	1.057	-1.037	-2.2	0.7	-0.5
H20	-1.437	2.968	-2.347	0.2	-0.5	0.2
H21	1.146	2.041	-3.152	-0.4	-0.2	0.9
H22	1.633	-3.453	1.957	-4.7	6.4	-5.6
H23	0.231	-4.559	1.929	-4.3	0.5	0.5
H24	1.162	-4.237	0.440	-2.5	8.7	-2.0

NCCO[SiH2]CF:

Energy above the relaxed shape: 84.0 kJ/mol

atom	x (Å)	y (Å)	z (Å)	Fx (kJ/mol/Å)	Fy (kJ/mol/Å)	Fz (kJ/mol/Å)
N1	-0.150	-0.480	1.514	-4.7	-2.6	-1.5
C2	-1.402	0.183	1.154	1.4	-0.4	2.0
C3	-1.717	-0.098	-0.298	2.0	0.2	-1.1
O4	-0.738	0.437	-1.162	5.3	-0.3	10.9
Si5	0.739	-0.213	-1.453	-83.8	-29.3	-110.8
C6	2.096	0.743	-0.730	88.3	-255.1	586.1
F7	3.326	0.446	-1.211	100.9	20.4	-138.6
H8	0.170	-0.177	2.424	1.6	0.7	-2.2
H9	-0.285	-1.481	1.570	-0.7	0.3	1.4
H10	-1.267	1.257	1.281	-0.5	-0.2	0.0
H11	-2.259	-0.124	1.764	-0.7	0.6	0.1
H12	-1.803	-1.180	-0.451	-0.6	-0.7	0.1
H13	-2.672	0.354	-0.565	0.5	-0.3	-0.6
H14	1.015	-0.003	-2.885	-18.8	-23.2	-23.3
H15	0.731	-1.660	-1.153	9.7	8.7	11.0
H16	2.242	0.317	0.495	-90.8	100.5	-293.1
H17	1.951	1.751	-0.500	-9.1	180.7	-40.4

CC#CN1C[C@@H]1c1ccccc1:

Energy above the relaxed shape: 26.4 kJ/mol

atom	x (Å)	y (Å)	z (Å)	Fx (kJ/mol/Å)	Fy (kJ/mol/Å)	Fz (kJ/mol/Å)
C1	-0.135	0.492	-4.908	-122.2	-79.6	24.0
C2	0.023	0.035	-3.526	46.1	-45.2	140.3
C3	0.153	-0.355	-2.375	-10.7	24.7	-97.7
N4	0.251	-0.822	-1.085	-90.5	24.0	-90.3
C5	1.565	-0.990	-0.554	152.0	110.7	-30.8
C6	0.734	0.161	-0.088	-77.8	-69.2	25.8
C7	0.023	0.137	1.226	83.6	-10.6	-19.6
C8	0.196	1.205	2.082	-122.1	51.5	114.4
C9	-0.448	1.230	3.337	-8.7	-253.9	-58.7
C10	-1.142	0.074	3.792	50.6	84.3	-36.1
C11	-1.234	-1.019	2.943	-4.6	35.2	0.6
C12	-0.668	-0.972	1.685	-19.4	-53.3	-58.2
H13	0.788	0.672	-5.405	82.1	16.5	-20.0
H14	-0.713	1.420	-4.893	-5.0	-23.4	-29.4
H15	-0.657	-0.315	-5.478	17.0	83.8	28.4
H16	2.421	-0.706	-1.197	-58.8	-40.1	37.4
H17	1.709	-1.813	0.108	1.1	-44.5	26.2
H18	0.943	1.130	-0.502	24.4	22.4	-0.5
H19	0.708	2.082	1.760	43.5	40.5	-19.3
H20	-0.322	2.010	4.014	16.9	135.7	71.7
H21	-1.586	0.016	4.783	10.3	23.7	-19.4
H22	-1.774	-1.898	3.228	-15.0	-29.4	21.1
H23	-0.805	-1.816	1.025	7.3	-3.8	-10.1

C[S@@](=O)CCC(F)F:

Energy above the relaxed shape: 72.6 kJ/mol

atom	x (Å)	y (Å)	z (Å)	Fx (kJ/mol/Å)	Fy (kJ/mol/Å)	Fz (kJ/mol/Å)
C1	-2.076	-1.368	1.087	11.6	27.5	236.9
S2	-0.827	-0.127	1.553	-102.0	-19.0	-7.0
O3	0.173	-0.835	2.387	3.7	5.9	-39.7
C4	-0.257	-0.014	-0.125	315.4	307.6	56.2
C5	1.041	0.978	-0.168	-200.6	-119.3	310.8
C6	1.668	1.106	-1.452	-52.9	84.6	-237.1
F7	2.080	-0.075	-1.983	-59.2	3.6	3.2
F8	0.668	1.677	-2.329	172.5	-82.3	76.7
H9	-2.782	-1.065	0.383	-94.4	93.7	-113.9
H10	-2.609	-1.658	2.006	28.8	10.3	-26.9
H11	-1.545	-2.189	0.716	83.1	-126.7	-45.2
H12	0.120	-0.905	-0.473	33.6	-231.3	-69.1
H13	-0.914	0.451	-0.794	-152.9	26.5	-63.6
H14	0.745	1.941	0.282	14.5	-14.9	-65.1
H15	1.753	0.575	0.547	26.0	-18.0	1.0
H16	2.564	1.719	-1.454	-27.3	51.8	-17.2

CC#C[C@@H]1CCC=C[C@@H]1CC(=O)O:

Energy above the relaxed shape: 33.7 kJ/mol

atom	x (Å)	y (Å)	z (Å)	Fx (kJ/mol/Å)	Fy (kJ/mol/Å)	Fz (kJ/mol/Å)
C1	-1.135	-0.695	-3.374	116.0	-132.3	208.6
C2	-0.698	-0.739	-1.926	-99.1	13.7	-247.3
C3	-0.376	-0.788	-0.778	32.3	-14.1	92.4
C4	0.024	-0.845	0.618	-32.1	-24.9	31.7
C5	-1.211	-1.094	1.515	56.6	-188.0	61.8
C6	-2.281	-0.065	1.386	-10.4	110.2	-43.9
C7	-1.663	1.305	1.469	-91.9	3.3	-6.8
C8	-0.371	1.526	1.337	169.1	62.2	-2.1
C9	0.682	0.454	1.069	-70.8	54.7	-19.1
C10	1.688	0.978	0.081	195.2	104.7	78.9
C11	2.885	0.072	-0.084	-24.0	-225.9	62.5
O12	3.139	-0.903	0.620	-25.3	145.8	-52.5
O13	3.627	0.328	-1.167	-31.4	96.5	-15.8
H14	-1.144	0.304	-3.694	-4.9	115.7	-60.1
H15	-2.104	-1.149	-3.474	-37.1	-9.5	-10.1
H16	-0.398	-1.287	-3.918	-18.8	18.3	-28.5
H17	0.742	-1.673	0.745	-28.2	30.8	0.8
H18	-0.836	-1.168	2.573	-39.6	12.9	-82.1
H19	-1.627	-2.087	1.243	27.4	43.5	27.6
H20	-3.048	-0.146	2.151	0.4	-21.7	12.3
H21	-2.798	-0.152	0.417	12.5	-6.2	20.6
H22	-2.316	2.156	1.611	-8.0	-1.4	7.2
H23	0.037	2.557	1.425	-42.6	-72.4	-7.8
H24	1.200	0.228	1.978	35.8	-6.5	67.6
H25	1.269	1.157	-0.886	-27.6	22.6	-54.3
H26	2.171	1.946	0.453	-86.0	-91.3	-45.7
H27	4.357	-0.287	-1.151	32.7	-40.7	4.2

C=C[C@@H](CC(=O)O)C[C@@H](C#N)C=C:

Energy above the relaxed shape: 381.5 kJ/mol

atom	x (Å)	y (Å)	z (Å)	Fx (kJ/mol/Å)	Fy (kJ/mol/Å)	Fz (kJ/mol/Å)
C1	-1.235	-0.181	-2.714	284.9	-144.6	-1296.0
C2	-1.413	0.002	-1.562	-318.0	52.3	1667.3
C3	-0.548	0.775	-0.379	-151.5	-219.6	-260.0
C4	-1.399	1.800	0.300	-33.7	61.5	-12.8
C5	-0.495	2.731	1.121	202.2	5.4	-244.5
O6	0.746	2.898	1.032	-320.9	-82.2	56.5
O7	-1.274	3.520	1.810	102.0	138.3	201.1
C8	0.155	-0.179	0.644	28.3	239.2	-84.2
C9	0.955	-1.277	-0.017	-12.2	272.1	-460.6
C10	1.923	-0.754	-1.054	-141.6	21.9	97.4
N11	2.577	-0.311	-1.885	82.1	35.4	-84.9
C12	1.725	-2.027	0.807	514.7	-539.2	886.0
C13	1.577	-3.380	1.187	-318.7	536.0	-540.4
H14	-0.305	0.318	-3.212	-179.3	-108.0	35.8
H15	-1.958	-0.857	-3.272	130.8	110.5	24.1
H16	-2.272	-0.570	-0.968	126.5	107.5	-144.2
H17	0.112	1.242	-1.053	157.9	92.1	-2.9
H18	-2.125	1.351	1.021	38.1	28.6	-63.2
H19	-2.004	2.444	-0.466	112.8	-101.1	143.5
H20	-0.590	4.038	2.309	-107.1	5.2	-25.5
H21	-0.597	-0.744	1.144	-67.4	6.0	106.9
H22	0.768	0.583	1.305	-93.1	-210.4	-94.8
H23	0.388	-1.952	-0.646	-97.7	-2.7	10.0
H24	2.521	-1.536	1.621	-190.7	-51.1	-257.3
H25	0.765	-3.830	0.609	37.3	-68.8	43.8
H26	2.034	-3.815	1.943	214.5	-184.1	298.8

CS(=O)(=O)/C=C\C=C/N:

Energy above the relaxed shape: 14.6 kJ/mol

atom	x (Å)	y (Å)	z (Å)	Fx (kJ/mol/Å)	Fy (kJ/mol/Å)	Fz (kJ/mol/Å)
C1	2.095	-1.179	-1.135	-8.2	-325.3	-123.9
S2	0.417	-1.610	-1.493	1.7	-10.1	-3.4
O3	0.384	-3.000	-1.844	-2.1	3.3	1.2
O4	-0.084	-0.624	-2.408	0.3	1.0	0.1
C5	-0.385	-1.457	0.057	2.0	1.2	-2.1
C6	-0.739	-0.289	0.627	0.2	4.0	0.0
C7	-0.570	1.041	0.103	-1.4	-1.3	2.2
C8	-0.875	2.160	0.798	0.2	-2.2	1.3
N9	-1.314	2.247	2.098	-1.1	-0.2	-0.3
H10	2.631	-1.244	-2.079	-1.2	-6.3	-0.8
H11	2.497	-1.886	-0.416	-0.2	-5.1	-2.8
H12	2.119	-0.244	-0.780	8.7	341.6	129.7
H13	-0.557	-2.407	0.540	-0.4	-2.5	0.7
H14	-1.200	-0.384	1.605	-0.3	-0.1	-0.3
H15	-0.207	1.160	-0.905	0.4	0.2	-0.5
H16	-0.721	3.121	0.327	0.0	1.7	-1.3
H17	-1.794	3.091	2.349	0.5	-0.8	0.2
H18	-1.700	1.423	2.523	0.6	0.8	-0.2